# Computed geometry (gas phase, Å, at the energy minimum)

21
C9H8FN3
N 1.161 -0.607 -1.467
H -1.197 2.095 3.085
C 0.336 -1.879 0.105
H -0.150 0.013 2.205
N 1.622 -1.846 -1.765
C -1.014 1.963 2.029
C 1.114 -2.617 -0.814
C -0.562 1.694 -0.704
C -1.129 2.864 -0.216
H -0.423 1.580 -1.771
C -1.346 2.974 1.145
C 0.396 -0.577 -0.353
H 1.510 0.177 -1.985
C -0.205 0.654 0.158
H -0.209 -2.245 0.957
H -1.415 3.672 -0.873
H 1.797 -4.301 -1.640
H 0.634 -4.543 -0.484
F -1.899 4.099 1.624
C -0.437 0.805 1.528
N 1.416 -3.975 -0.765
SMILES: Nc1cc(-c2ccc(F)cc2)[nH]n1

21
C9H8FN3
H -0.166 -0.596 2.272
C 0.542 0.282 -0.523
H 3.753 1.184 0.191
C 1.754 0.884 -2.532
C 2.870 1.135 -1.752
N -2.734 -0.710 0.322
H -3.441 -2.198 2.481
N -3.039 -1.282 2.618
C 0.591 0.456 -1.909
H 1.807 1.023 -3.601
C -0.889 -0.545 1.478
H -2.538 -1.269 3.492
C -2.219 -0.886 1.557
C 1.687 0.547 0.228
N -1.821 -0.274 -0.574
H 1.666 0.427 1.302
H -0.295 0.251 -2.493
C -0.695 -0.167 0.125
C 2.861 0.975 -0.381
H -3.697 -0.783 0.051
F 4.001 1.548 -2.351
SMILES: Nc1cc(-c2ccc(F)cc2)n[nH]1

11
C3H4BrN3
C 0.301 0.574 -0.317
N -0.274 -0.326 1.512
H 1.238 1.132 -2.009
C -0.765 -1.128 0.552
H -0.675 -0.967 -1.638
Br -1.722 -2.665 0.970
C -0.425 -0.590 -0.665
N 0.400 0.732 0.996
H -0.347 -0.443 2.504
H 1.454 2.153 -0.718
N 0.814 1.530 -1.187
SMILES: Nc1cc(Br)[nH]n1

21
C7H11N3
H 1.481 -0.936 -0.529
H 1.379 1.518 0.757
C 0.554 -1.212 -0.058
H 0.472 1.154 -1.754
C -0.313 1.725 -1.258
C -0.540 -0.379 0.287
H -0.478 3.700 -0.335
C 0.276 2.932 -0.496
H -1.128 1.896 -1.957
H 1.178 3.394 -0.890
N -1.078 -2.355 0.834
N -1.533 -1.079 0.823
H -1.620 -3.073 1.277
H 0.201 2.431 1.723
C 0.409 2.016 0.739
N 0.803 -3.721 0.294
H -1.658 1.395 0.428
H 0.334 -4.387 -0.303
C -0.661 1.088 0.111
C 0.162 -2.477 0.314
H 1.760 -3.632 -0.007
SMILES: Nc1cc(C2CCC2)n[nH]1

14
C4H6FN3
N -1.322 0.206 -0.680
H 0.527 -3.129 0.394
H 1.206 -2.299 1.636
C -0.079 2.295 -0.700
F 1.036 2.467 -1.516
H -1.866 -1.715 -0.252
N -1.134 -1.033 -0.180
N 0.380 -2.391 1.066
H -0.959 2.622 -1.248
C -0.228 0.867 -0.323
H 0.071 2.928 0.174
H 1.646 0.307 0.774
C 0.049 -1.175 0.460
C 0.673 0.050 0.395
SMILES: Nc1cc(CF)n[nH]1